**Conformers (calculated, gas phase, atoms numbered as in the SMILES, hydrogens last, ±0.4 kJ/mol)**

FC(F)(F)C1CCCCCCC1

conformer: shape | relative energy (kJ/mol)
1: F1-C2-C5-C6 -61° | 0.00
2: F1-C2-C5-C6 175° | 5.83
3: F1-C2-C5-C6 -66° | 8.56
4: F1-C2-C5-C6 71° | 20.23
5: F1-C2-C5-C6 61° | 29.71

C#C/C=C/NCC=C

1: C3-C4-N5-C6 -11°; C4-N5-C6-C7 178°; N5-C6-C7-C8 120° | 0.00
2: C3-C4-N5-C6 4°; C4-N5-C6-C7 76°; N5-C6-C7-C8 0° | 1.82
3: C3-C4-N5-C6 12°; C4-N5-C6-C7 -178°; N5-C6-C7-C8 12° | 2.24
4: C3-C4-N5-C6 9°; C4-N5-C6-C7 69°; N5-C6-C7-C8 -127° | 4.06

C#C/C=C\NCC=C

1: C3-C4-N5-C6 -155°; C4-N5-C6-C7 77°; N5-C6-C7-C8 -2° | 0.00
2: C3-C4-N5-C6 155°; C4-N5-C6-C7 163°; N5-C6-C7-C8 122° | 3.17
3: C3-C4-N5-C6 -156°; C4-N5-C6-C7 -64°; N5-C6-C7-C8 125° | 3.73
4: C3-C4-N5-C6 -155°; C4-N5-C6-C7 -160°; N5-C6-C7-C8 8° | 4.22
5: C3-C4-N5-C6 -156°; C4-N5-C6-C7 66°; N5-C6-C7-C8 -121° | 4.59

CC(C)(C)C(=O)/C=C/[C@@H](O)CO

1: C1-C2-C5-O6 118°; C2-C5-C7-C8 -170°; C7-C8-C9-O10 -3°; C8-C9-O10-H25 86°; C8-C9-C11-O12 -70°; hydrogen bond O10-H···O12 2.24 Å | 0.00
2: C1-C2-C5-O6 120°; C2-C5-C7-C8 179°; C7-C8-C9-O10 -8°; C8-C9-O10-H25 -72°; C8-C9-C11-O12 176° | 1.36
3: C1-C2-C5-O6 121°; C2-C5-C7-C8 -179°; C7-C8-C9-O10 127°; C8-C9-O10-H25 -63°; C8-C9-C11-O12 -178° | 3.87
4: C1-C2-C5-O6 1°; C2-C5-C7-C8 167°; C7-C8-C9-O10 -13°; C8-C9-O10-H25 -53°; C8-C9-C11-O12 -65° | 5.42
5: C1-C2-C5-O6 0°; C2-C5-C7-C8 -179°; C7-C8-C9-O10 117°; C8-C9-O10-H25 -46°; C8-C9-C11-O12 -61° | 6.31

ON[C@@H]1CCCN[C@@H](O)CC1

1: H12-O1-N2-C3 -127°; O1-N2-C3-C4 -164°; N7-C8-O9-H23 -28° | 0.00
2: H12-O1-N2-C3 -128°; O1-N2-C3-C4 -158°; N7-C8-O9-H23 -39° | 0.25
3: H12-O1-N2-C3 128°; O1-N2-C3-C4 -70°; N7-C8-O9-H23 42° | 7.45
4: H12-O1-N2-C3 125°; O1-N2-C3-C4 179°; N7-C8-O9-H23 -32° | 8.47
5: H12-O1-N2-C3 127°; O1-N2-C3-C4 53°; N7-C8-O9-H23 -31° | 9.09

ON[C@@H]1CCCN[C@H](O)CC1

1: H12-O1-N2-C3 123°; O1-N2-C3-C4 -180°; N7-C8-O9-H23 38° | 0.00
2: H12-O1-N2-C3 122°; O1-N2-C3-C4 -179°; N7-C8-O9-H23 63° | 2.85
3: H12-O1-N2-C3 126°; O1-N2-C3-C4 -75°; N7-C8-O9-H23 60° | 3.30
4: H12-O1-N2-C3 126°; O1-N2-C3-C4 -74°; N7-C8-O9-H23 43° | 3.36
5: H12-O1-N2-C3 126°; O1-N2-C3-C4 58°; N7-C8-O9-H23 -176° | 7.62